Calculated conformers of CC(=O)OCC(=O)[C@@H](O)[N+](=O)[O-] (isolated molecules, atoms numbered as in the SMILES, hydrogens last, ±0.4 kJ/mol):

conformer: shape | energy above the lowest (kJ/mol)
- 1: C1-C2-O4-C5 -178°; C2-O4-C5-C6 65°; O4-C5-C6-O7 26°; C5-C6-C8-O9 173°; C6-C8-O9-H19 18°; hydrogen bond O9-H···O7 2.05 Å | 0.0
- 2: C1-C2-O4-C5 -180°; C2-O4-C5-C6 64°; O4-C5-C6-O7 29°; C5-C6-C8-O9 173°; C6-C8-O9-H19 18°; hydrogen bond O9-H···O7 2.05 Å | 0.0
- 3: C1-C2-O4-C5 178°; C2-O4-C5-C6 -70°; O4-C5-C6-O7 -11°; C5-C6-C8-O9 165°; C6-C8-O9-H19 24°; hydrogen bond O9-H···O7 2.07 Å | 2.7
- 4: C1-C2-O4-C5 -178°; C2-O4-C5-C6 -79°; O4-C5-C6-O7 -176°; C5-C6-C8-O9 -176°; C6-C8-O9-H19 12°; hydrogen bond O9-H···O7 2.01 Å | 3.1